Bonds broken and formed (calculated, gas phase, 298.15 K, bond dissociation enthalpies in kcal/mol, ±0.5 kcal/mol):

O=C(CF)OC[N+](=O)[O-] + S (hydrogen sulfide) -> O=[N+]([O-])CS + O=C(O)CF: ΔH -3.9 kcal/mol
  broken: C-O in O=C(CF)OC[N+](=O)[O-] 88.6, S-H in S (hydrogen sulfide) 90.9
  formed: C-S in O=[N+]([O-])CS 72.1, O-H in O=C(O)CF 111.3